Conformers, calculated (isolated molecules, atoms numbered as in the SMILES, hydrogens last, machine-learned potential, ±0.4 kJ/mol):

**CC(=O)CCN(C)/C=C/O**

conformer: shape | energy above the lowest (kJ/mol)
1: C1-C2-C4-C5 127°; C2-C4-C5-N6 -64°; C4-C5-N6-C7 -80°; C5-N6-C8-C9 136°; C8-C9-O10-H23 0° | 0.00
2: C1-C2-C4-C5 135°; C2-C4-C5-N6 -66°; C4-C5-N6-C7 147°; C5-N6-C8-C9 2°; C8-C9-O10-H23 4° | 1.10
3: C1-C2-C4-C5 -120°; C2-C4-C5-N6 62°; C4-C5-N6-C7 -149°; C5-N6-C8-C9 -1°; C8-C9-O10-H23 -4° | 1.18
4: C1-C2-C4-C5 93°; C2-C4-C5-N6 -178°; C4-C5-N6-C7 -66°; C5-N6-C8-C9 -139°; C8-C9-O10-H23 1° | 2.69
5: C1-C2-C4-C5 91°; C2-C4-C5-N6 -179°; C4-C5-N6-C7 -66°; C5-N6-C8-C9 -140°; C8-C9-O10-H23 153° | 4.28

**CC(=O)CCN(C)/C=C/[N+](=O)[O-]**

1: C1-C2-C4-C5 -168°; C2-C4-C5-N6 71°; C4-C5-N6-C7 -115°; C5-N6-C8-C9 -3°; C8-C9-N10-O11 -179° | 0.00
2: C1-C2-C4-C5 -166°; C2-C4-C5-N6 69°; C4-C5-N6-C7 -100°; C5-N6-C8-C9 -173°; C8-C9-N10-O11 -180° | 1.92
3: C1-C2-C4-C5 -174°; C2-C4-C5-N6 -179°; C4-C5-N6-C7 73°; C5-N6-C8-C9 165°; C8-C9-N10-O11 180° | 5.50
4: C1-C2-C4-C5 -178°; C2-C4-C5-N6 179°; C4-C5-N6-C7 89°; C5-N6-C8-C9 -4°; C8-C9-N10-O11 -179° | 6.53

**CC(=O)CCN(C)/C=C\[N+](=O)[O-]**

1: C1-C2-C4-C5 126°; C2-C4-C5-N6 -66°; C4-C5-N6-C7 -81°; C5-N6-C8-C9 -157°; C8-C9-N10-O11 -163° | 0.00
2: C1-C2-C4-C5 -120°; C2-C4-C5-N6 64°; C4-C5-N6-C7 -93°; C5-N6-C8-C9 -160°; C8-C9-N10-O11 22° | 3.85
3: C1-C2-C4-C5 -180°; C2-C4-C5-N6 179°; C4-C5-N6-C7 79°; C5-N6-C8-C9 162°; C8-C9-N10-O11 163° | 6.15

**CC(=O)CCN(C)/C=C/c1ccc(Cl)cc1**

1: C1-C2-C4-C5 135°; C2-C4-C5-N6 -73°; C4-C5-N6-C7 -71°; C5-N6-C8-C9 -147°; C8-C9-C10-C11 170° | 0.00
2: C1-C2-C4-C5 -167°; C2-C4-C5-N6 71°; C4-C5-N6-C7 -124°; C5-N6-C8-C9 -8°; C8-C9-C10-C11 -178° | 1.92
3: C1-C2-C4-C5 178°; C2-C4-C5-N6 -179°; C4-C5-N6-C7 -69°; C5-N6-C8-C9 -152°; C8-C9-C10-C11 18° | 3.16
4: C1-C2-C4-C5 -168°; C2-C4-C5-N6 81°; C4-C5-N6-C7 -85°; C5-N6-C8-C9 7°; C8-C9-C10-C11 -4° | 4.99
5: C1-C2-C4-C5 -162°; C2-C4-C5-N6 69°; C4-C5-N6-C7 -119°; C5-N6-C8-C9 162°; C8-C9-C10-C11 -12° | 5.52

**CC(=O)CCN(C)/C=C\c1ccc(Cl)cc1**

1: C1-C2-C4-C5 -162°; C2-C4-C5-N6 59°; C4-C5-N6-C7 -115°; C5-N6-C8-C9 36°; C8-C9-C10-C11 -150° | 0.00
2: C1-C2-C4-C5 156°; C2-C4-C5-N6 -174°; C4-C5-N6-C7 -88°; C5-N6-C8-C9 21°; C8-C9-C10-C11 -131° | 2.20
3: C1-C2-C4-C5 -176°; C2-C4-C5-N6 178°; C4-C5-N6-C7 -161°; C5-N6-C8-C9 -167°; C8-C9-C10-C11 -165° | 2.72

**CC(=O)CCN(C)/C=C/c1ccco1**

1: C1-C2-C4-C5 163°; C2-C4-C5-N6 -70°; C4-C5-N6-C7 125°; C5-N6-C8-C9 7°; C8-C9-C10-C11 179° | 0.00
2: C1-C2-C4-C5 -156°; C2-C4-C5-N6 79°; C4-C5-N6-C7 -74°; C5-N6-C8-C9 -153°; C8-C9-C10-C11 179° | 0.13
3: C1-C2-C4-C5 179°; C2-C4-C5-N6 -178°; C4-C5-N6-C7 -70°; C5-N6-C8-C9 -152°; C8-C9-C10-C11 180° | 1.63
4: C1-C2-C4-C5 -160°; C2-C4-C5-N6 68°; C4-C5-N6-C7 -117°; C5-N6-C8-C9 166°; C8-C9-C10-C11 179° | 3.14
5: C1-C2-C4-C5 180°; C2-C4-C5-N6 -177°; C4-C5-N6-C7 -76°; C5-N6-C8-C9 11°; C8-C9-C10-C11 -179° | 4.49